Vibrations of N#C[C@H]1CCC[C@@H](Cc2ccccc2)O1, C13H15NO, computed (isolated molecules, harmonic):

Vibrational wavenumbers, cm⁻¹: 29, 43, 58, 118, 120, 153, 218, 253, 276, 321, 354, 403, 411, 427, 462, 506, 540, 546, 569, 623, 629, 712, 762, 821, 829, 859, 861, 886, 912, 928, 944, 969, 988, 1006, 1019, 1029, 1050, 1074, 1076, 1105, 1120, 1135, 1150, 1170, 1174, 1199, 1228, 1233, 1251, 1295, 1318, 1329, 1334, 1344, 1357, 1367, 1381, 1396, 1406, 1420, 1479, 1487, 1488, 1497, 1502, 1534, 1633, 1655, 2300, 2964, 2984, 3028, 3035, 3052, 3053, 3093, 3097, 3103, 3108, 3166, 3172, 3186, 3196, 3208
Zero-point energy: 667.0 kJ/mol
Entropy at 298.15 K (vibrations below 60 cm^-1 counted as 60): 476.5 J/(mol K)
Rotational constants (GHz): 1.651, 0.270, 0.255